Isomers, calculated (isolated molecules, 298.15 K, ±0.9 kJ/mol)

C11H20O2Si:

isomer,ΔH relative to the lowest isomer listed (kJ/mol)
C[Si](C)(C)/C(O)=C/C(=O)CC1CCC1,0.0
C[Si](C)(C)/C(O)=C\C(=O)CC1CCC1,30.8

C5H13NSSi:

isomer,ΔH relative to the lowest isomer listed (kJ/mol)
C[Si](C)(C)/C=N/CS,0.0
C[Si](C)(C)/C=N\CS,12.9